Isomers, calculated (gas phase, 298.15 K)

C9H19NO2 (±0.9 kJ/mol)

isomer: ΔH relative to the lowest isomer listed (kJ/mol)
C[C@@]1(CO)CC[C@@H](CCO)NC1: 0.0
C[C@@]1(CO)CC[C@H](CCO)NC1: 0.2

C6H4BrNO2 (±1.9 kJ/mol)

O=[N+]([O-])c1ccc(Br)cc1: 293.6
O=[N+]([O-])c1cccc(Br)c1: 295.8
O=[N+]([O-])c1ccccc1Br: 319.7
O=C(O)c1cncc(Br)c1: 0.0

C13H20O (±1 kJ/mol)

C#CC/C=C/CO[C@@H](C=C)C(C)(C)C: 0.0
C#CC/C=C\CO[C@@H](C=C)C(C)(C)C: 7.7

C11H18BrNOS (±1 kJ/mol)

CCO[C@@]1(/C=N/C[C@@H]2CS2)CC[C@@H](Br)C1: 0.0
CCO[C@@]1(/C=N\C[C@@H]2CS2)CC[C@@H](Br)C1: 25.6
CCO[C@@]1(/C=N/C[C@@H]2CS2)CC[C@H](Br)C1: 0.1
CCO[C@@]1(/C=N/C[C@H]2CS2)CC[C@H](Br)C1: 0.8